Computed enthalpies of isomers (isolated molecules, 298.15 K, from a machine-learned potential, ±1 kJ/mol):

C8H10ClNO

isomer: enthalpy above the lowest of these (kJ/mol)
N#CC[C@@H]1CC[C@@H](CCl)C1=O: 0
N#CC[C@@H]1CC[C@H](CCl)C1=O: 3

C9H14N4

C(=N\C1CCCCC1)/c1ncn[nH]1: 0
C(=N/C1CCCCC1)/c1ncn[nH]1: 32

C20H27N3O

c1ccc2c(NCN3CCC[C@@H]3CC[C@H]3CNCO3)cccc2c1: 0
c1ccc2c(NCN3CCC[C@@H]3CC[C@@H]3CNCO3)cccc2c1: 0

C12H14O

C#C[C@H]1CC[C@H](c2ccco2)CC1: 0
C#C[C@H]1CC[C@@H](c2ccco2)CC1: 1